# Computed reaction enthalpies from bond strengths (gas phase, 298.15 K, bond dissociation enthalpies in kJ/mol, ±1.8 kJ/mol)

O=CCSCCl + hydrogen chloride, Cl → O=CC(Cl)SCCl + hydrogen, [H][H]
Broken: C-H in O=CCSCCl 357, Cl-H in hydrogen chloride, Cl 431
Formed: C-Cl in O=CC(Cl)SCCl 272, H-H in hydrogen, [H][H] 435
ΔH = 788 - 707 = 81 kJ/mol